Geometry, calculated (gas phase, Å, at the energy minimum)

38
C16H17N2OPS
H 3.72 -4.86 0.13
C -2.34 1.08 1.33
N 1.20 -1.96 0.79
C 1.92 -0.97 1.22
H -1.55 1.16 -1.98
H 1.00 2.86 -2.41
C 1.39 0.38 1.61
H -3.31 1.12 3.26
H 1.26 0.38 2.70
H 1.75 1.78 -3.59
C -2.51 1.21 -0.06
H 1.61 -1.09 -3.22
C 4.21 -4.00 0.58
H -0.12 -0.84 -2.89
H 5.02 -3.67 -0.07
S 3.61 -1.34 1.35
H -5.55 1.60 2.33
H -3.94 1.58 -1.64
C -3.45 1.22 2.19
N 1.93 -3.09 0.53
C -0.13 0.80 -0.42
H 2.55 1.37 0.42
C 0.04 0.67 0.99
P 1.32 0.61 -1.54
C -4.70 1.49 1.67
H -5.86 1.83 -0.12
C 0.97 1.86 -2.84
C 0.87 -0.92 -2.44
O 2.37 1.38 1.37
C -1.39 1.06 -0.91
H 0.00 1.71 -3.32
C -1.04 0.80 1.83
H 4.64 -4.31 1.53
H 0.89 -1.76 -1.75
C -3.81 1.48 -0.57
C 3.20 -2.92 0.78
H -0.90 0.70 2.90
C -4.87 1.62 0.28
SMILES: Cc1nnc([C@@H](O)c2cc3ccccc3cc2P(C)C)s1